Computed proton affinities (gas phase, 298.15 K, ±1.9 kJ/mol):

CP(C)C(CF)N=O

{"ion_formed": "C[PH+](C)C(CF)N=O", "atom": "P", "proton_affinity_kj_per_mol": 909.3}

CP(C)CCN=O

{"ion_formed": "C[PH+](C)CCN=O", "atom": "P", "proton_affinity_kj_per_mol": 942.5}

CS(=O)(=O)CC(O)N=O

{"ion_formed": "CS(=O)(=[OH+])CC(O)N=O", "atom": "O", "proton_affinity_kj_per_mol": 811.2}